## Bond dissociation enthalpy by substituent, calculated (isolated molecules, 298.15 K, from a machine-learned potential, ±0.02 eV)

substituent: molecule | product | bond dissociation enthalpy (eV)
aminomethyl: NCc1ccc(CCl)cc1 | NCc1c[c]c(CCl)cc1 + [H] | 4.890
methoxy: COc1ccc(CCl)cc1 | COc1c[c]c(CCl)cc1 + [H] | 4.891
ethyl: CCc1ccc(CCl)cc1 | CCc1c[c]c(CCl)cc1 + [H] | 4.897
H: ClCc1ccccc1 | ClCc1[c]cccc1 + [H] | 4.905
acetoxy: CC(=O)Oc1ccc(CCl)cc1 | CC(=O)Oc1c[c]c(CCl)cc1 + [H] | 4.916
trifluoromethyl: FC(F)(F)c1ccc(CCl)cc1 | FC(F)(F)c1c[c]c(CCl)cc1 + [H] | 4.933
cyano: N#Cc1ccc(CCl)cc1 | N#Cc1c[c]c(CCl)cc1 + [H] | 4.936
nitro: O=[N+]([O-])c1ccc(CCl)cc1 | O=[N+]([O-])c1c[c]c(CCl)cc1 + [H] | 4.940

methylthio: CSCCCCOO | CSC[CH]CCOO + [H] | 4.178
hydroxy: OCCCCOO | OC[CH]CCOO + [H] | 4.263
acetoxy: CC(=O)OCCCCOO | CC(=O)OC[CH]CCOO + [H] | 4.277
H: CCCCOO | C[CH]CCOO + [H] | 4.283
trifluoromethyl: OOCCCCC(F)(F)F | OOCC[CH]CC(F)(F)F + [H] | 4.290
benzyl: OOCCCCCc1ccccc1 | OOCC[CH]CCc1ccccc1 + [H] | 4.291
vinyl: C=CCCCCOO | C=CC[CH]CCOO + [H] | 4.307
cyano: N#CCCCCOO | N#CC[CH]CCOO + [H] | 4.344